# Computed conformers of C[C@H]1CC[C@H](CN)[C@H](S(=O)(=O)Nc2cccc(C(F)(F)F)n2)CC1 (gas phase, atoms numbered as in the SMILES, hydrogens last, ±0.1 kcal/mol)

| conformer | shape | relative energy (kcal/mol) |
| --- | --- | --- |
| 1 | C4-C5-C6-N7 163°; C5-C6-N7-H36 -67°; C5-C8-S9-O10 161°; C8-S9-N12-C13 -82°; S9-N12-C13-C14 -49°; hydrogen bond N12-H···N7 1.88 Å | 0.00 |
| 2 | C4-C5-C6-N7 -78°; C5-C6-N7-H36 175°; C5-C8-S9-O10 30°; C8-S9-N12-C13 -90°; S9-N12-C13-C14 -48°; hydrogen bond N12-H···N7 1.88 Å | 1.14 |
| 3 | C4-C5-C6-N7 165°; C5-C6-N7-H36 -56°; C5-C8-S9-O10 162°; C8-S9-N12-C13 -154°; S9-N12-C13-C14 30°; hydrogen bond N12-H···N7 1.87 Å | 1.83 |
| 4 | C4-C5-C6-N7 180°; C5-C6-N7-H36 -70°; C5-C8-S9-O10 -170°; C8-S9-N12-C13 -140°; S9-N12-C13-C14 -42°; hydrogen bond N12-H···N7 1.88 Å | 2.02 |
| 5 | C4-C5-C6-N7 64°; C5-C6-N7-H36 73°; C5-C8-S9-O10 71°; C8-S9-N12-C13 -58°; S9-N12-C13-C14 -47° | 2.93 |